Reaction enthalpies from bond strengths (computed, isolated molecules, 298.15 K, bond dissociation enthalpies in kJ/mol, machine-learned potential, ±2 kJ/mol)

C#CCC1C2C(Cl)C12 + water, O -> hydroxyacetylene, C#CO + CC1C2C(Cl)C12: ΔH 81.0 kJ/mol
  broken: C-C in C#CCC1C2C(Cl)C12 520.8, O-H in water, O 496.4
  formed: C-O in hydroxyacetylene, C#CO 512.3, C-H in CC1C2C(Cl)C12 423.9